**Conformers (computed, isolated molecules, atoms numbered as in the SMILES, hydrogens last, ±0.1 kcal/mol)**

CS(=O)(=O)c1cnccc1C(=O)O:

conformer: shape | ΔE (kcal/mol)
1: C1-S2-C5-C6 103°; C9-C10-C11-O12 -121°; C10-C11-O13-H20 -179° | 0.00
2: C1-S2-C5-C6 -117°; C9-C10-C11-O12 33°; C10-C11-O13-H20 -4°; hydrogen bond O13-H···O4 1.73 Å | 0.93
3: C1-S2-C5-C6 97°; C9-C10-C11-O12 51°; C10-C11-O13-H20 -179° | 1.15

CS(=O)(=O)c1cnccc1CN:

1: C1-S2-C5-C6 -99°; C9-C10-C11-N12 105°; C10-C11-N12-H21 172° | 0.00
2: C1-S2-C5-C6 92°; C9-C10-C11-N12 -123°; C10-C11-N12-H21 135°; hydrogen bond N12-H···O3 2.29 Å | 0.23
3: C1-S2-C5-C6 99°; C9-C10-C11-N12 -11°; C10-C11-N12-H21 -77° | 1.00
4: C1-S2-C5-C6 -5°; C9-C10-C11-N12 92°; C10-C11-N12-H21 -53°; hydrogen bond N12-H···O3 2.23 Å | 2.13
5: C1-S2-C5-C6 -10°; C9-C10-C11-N12 85°; C10-C11-N12-H21 -169°; hydrogen bond N12-H···O4 2.28 Å | 2.45

CS(=O)(=O)c1cnccc1O:

1: C1-S2-C5-C6 87°; C9-C10-O11-H18 171°; hydrogen bond O11-H···O3 1.79 Å | 0.00
2: C1-S2-C5-C6 119°; C9-C10-O11-H18 4° | 6.76

CS(=O)(=O)c1cnccc1[N+](=O)[O-]:

1: C1-S2-C5-C6 101°; C9-C10-N11-O12 54° | 0.00
2: C1-S2-C5-C6 -33°; C9-C10-N11-O12 54° | 5.24

CSc1ccncc1C(=O)O:

1: C1-S2-C3-C4 -104°; C7-C8-C9-O10 147°; C8-C9-O11-H18 178° | 0.00
2: C1-S2-C3-C4 110°; C7-C8-C9-O10 -19°; C8-C9-O11-H18 5° | 0.51
3: C1-S2-C3-C4 137°; C7-C8-C9-O10 -40°; C8-C9-O11-H18 -176° | 0.85
4: C1-S2-C3-C4 -92°; C7-C8-C9-O10 -43°; C8-C9-O11-H18 -180° | 1.20
5: C1-S2-C3-C4 151°; C7-C8-C9-O10 130°; C8-C9-O11-H18 -7° | 4.19

CSc1ccncc1C(C)(C)C:

1: C1-S2-C3-C4 -64°; C7-C8-C9-C10 -120° | 0.00
2: C1-S2-C3-C4 95°; C7-C8-C9-C10 173° | 4.19